A distorted molecule: computed positions (Å) and forces (eV/Å, ±0.009); atoms in the order of the SMILES, hydrogens last

COC/C=C/P(=O)(O)O

Energy above the relaxed shape: 7.19 eV

atom x y z Fx Fy Fz
C1 1.69 1.12 2.55 1.87 0.55 1.72
O2 1.09 0.41 1.45 -0.66 3.53 2.01
C3 -0.11 1.24 1.26 2.80 -0.42 -6.41
C4 -0.67 0.61 -0.06 2.84 -1.17 2.07
C5 -0.22 -0.41 -0.79 4.59 -2.42 3.23
P6 -1.11 -1.25 -2.04 26.61 -11.54 3.40
O7 -2.16 -0.71 -2.43 -24.60 12.34 -7.92
O8 -1.14 -2.84 -1.93 -4.13 0.14 2.89
O9 0.09 -1.26 -3.31 3.68 10.26 17.27
H10 2.76 0.57 2.84 -3.10 1.61 -0.57
H11 1.86 2.32 2.40 0.01 -2.84 -0.43
H12 0.91 1.19 3.42 1.56 -0.75 -0.95
H13 -0.79 1.15 2.01 -1.44 -0.01 1.97
H14 0.14 2.39 0.94 -0.40 -2.64 1.27
H15 -1.49 0.98 -0.44 -4.75 2.49 -1.52
H16 0.85 -0.92 -0.30 -3.21 1.22 -1.83
H17 -2.14 -2.94 -1.49 3.56 -0.38 -1.53
H18 -0.12 -1.67 -3.93 -5.21 -9.96 -14.67